**Heats of reaction (computed, isolated molecules, 298.15 K, from a machine-learned potential, ±0.6 kcal/mol)**

reaction: type, ΔH (kcal/mol), ΔG (kcal/mol)
CC(C)CC(C)F + ClCl (chlorine) = CC(C)C(Cl)C(C)F + Cl (hydrogen chloride): chlorination of a saturated carbon, -30.1, -29.3
CC(C)CC(C)F + C (methane) = CC (ethane) + CC(C)CCF: exchange of groups with methane, 8.1, 6.9
CN(C=CC1CC1)CCN + BrBr (bromine) = CN(CCN)C(Br)C(Br)C1CC1: addition of bromine to the C=C bond, -29.2, -17.3
CN(C=CC1CC1)CCN + C=CC=C (1,3-butadiene) = CN(CCN)C1CC=CCC1C1CC1: Diels-Alder reaction with 1,3-butadiene, -33.6, -18.2
C#CC1CCCC(C2CC2)C1 + C (methane) = C#C (acetylene) + CC1CCCC(C2CC2)C1: exchange of groups with methane, 6.8, 6.9
C#CC1CCCC(C2CC2)C1 + [H][H] (hydrogen) = C#CC1CCCC(CCC)C1: opening of the three-membered ring with hydrogen, -35.3, -27.7
COC(=O)c1csc(NC(C)=O)n1 + O (water) = CC(=O)Nc1nc(C(=O)O)cs1 + CO (methanol): hydrolysis of the C(=O)-O bond, 4.0, 3.0
COC(=O)c1csc(NC(C)=O)n1 + O[N+](=O)[O-] (nitric acid) = COC(=O)c1nc(NC(C)=O)sc1[N+](=O)[O-] + O (water): nitration of the aromatic ring with nitric acid, -19.7, -18.3
CC(C)BC[Si](C)(C)C + C (methane) = CC (ethane) + CCBC[Si](C)(C)C: exchange of groups with methane, 2.2, 1.2
CC(C)BC[Si](C)(C)C + ClCl (chlorine) = CC(C)(Cl)BC[Si](C)(C)C + Cl (hydrogen chloride): chlorination of a saturated carbon, -34.8, -33.6
C=CCC(C)OOC + Br (hydrogen bromide) = COOC(C)CC(C)Br: addition of hydrogen bromide to the C=C bond, -20.7, -9.4
C=CCC(C)OOC + O (water) = COOC(C)CC(C)O: addition of water to the C=C bond, -12.8, -0.8